Acidities (computed, gas phase, 298.15 K, from a machine-learned potential, ±2 kJ/mol):

**O=C(O)C1CCN(c2ccccc2)C1**

| ion formed | atom | deprotonation enthalpy (kJ/mol) |
| --- | --- | --- |
| O=C([O-])C1CCN(c2ccccc2)C1 | O | 1409.2 |
| O=C(O)[C-]1CCN(c2ccccc2)C1 | C | 1504.2 |

**O=C(O)N1CCC(Br)C1**

| ion formed | atom | deprotonation enthalpy (kJ/mol) |
| --- | --- | --- |
| O=C([O-])N1CCC(Br)C1 | O | 1427.5 |

**O=C(O)N1CCC(CO)C1**

| ion formed | atom | deprotonation enthalpy (kJ/mol) |
| --- | --- | --- |
| O=C([O-])N1CCC(CO)C1 | O | 1427.4 |
| O=C(O)N1CCC(C[O-])C1 | O | 1528.7 |

**O=C(O)N1CCC(Cl)C1**

| ion formed | atom | deprotonation enthalpy (kJ/mol) |
| --- | --- | --- |
| O=C([O-])N1CCC(Cl)C1 | O | 1430.0 |

**O=C(O)N1CCC(O)C1**

| ion formed | atom | deprotonation enthalpy (kJ/mol) |
| --- | --- | --- |
| O=C([O-])N1CCC(O)C1 | O | 1436.6 |
| O=C(O)N1CCC([O-])C1 | O | 1522.5 |

**O=C(O)N1CCC(S)C1**

| ion formed | atom | deprotonation enthalpy (kJ/mol) |
| --- | --- | --- |
| O=C(O)N1CCC([S-])C1 | S | 1433.0 |
| O=C([O-])N1CCC(S)C1 | O | 1436.2 |

**O=C(O)N1CCC(c2ccccc2)C1**

| ion formed | atom | deprotonation enthalpy (kJ/mol) |
| --- | --- | --- |
| O=C([O-])N1CCC(c2ccccc2)C1 | O | 1443.8 |

**O=C(O)N1CCCC1**

| ion formed | atom | deprotonation enthalpy (kJ/mol) |
| --- | --- | --- |
| O=C([O-])N1CCCC1 | O | 1459.0 |